Reaction enthalpies from bond strengths (computed, gas phase, 298.15 K, bond dissociation enthalpies in kJ/mol, ±2 kJ/mol)

COC(=O)CC(=O)C=CCC#N + N → N#CCC=CC(=O)CN + COC=O; broken C-C in COC(=O)CC(=O)C=CCC#N 355.4, N-H in N 448.6; formed C-N in N#CCC=CC(=O)CN 334.7, C-H in COC=O 415.9; ΔH 804.0 - 750.6 = 53.4 kJ/mol